# Tautomers, calculated (gas phase, 298.15 K, ±0.017 eV)

tautomer A: tautomer B; ΔH (A to B) (eV); ΔG (A to B) (eV)
C#CCCC(C)=CO: C#CCCC(C)C=O; -0.357; -0.328
C#CCCC(C)=[N+]([O-])O: C#CCCC(C)[N+](=O)[O-]; -0.486; -0.456